Conformers, calculated (gas phase, atoms numbered as in the SMILES, hydrogens last, from a machine-learned potential, ±0.1 kcal/mol)

**C/C(=C/c1ccccc1)C1CC1**

conformer  shape                                   energy above the lowest (kcal/mol)
1          C2-C3-C4-C5 -140°; C1-C2-C10-C11 -15°   0.00
2          C2-C3-C4-C5 -146°; C1-C2-C10-C11 -136°  0.70
3          C2-C3-C4-C5 141°; C1-C2-C10-C11 68°     0.74

**CC(=O)/C(=C/C#N)C1CC1**

conformer  shape                               energy above the lowest (kcal/mol)
1          C1-C2-C4-C5 -171°; C2-C4-C8-C9 70°  0.00
2          C1-C2-C4-C5 -5°; C2-C4-C8-C9 -150°  0.49

**CC(=O)/C(=C/C(F)(F)F)C1CC1**

conformer  shape                                                   energy above the lowest (kcal/mol)
1          C1-C2-C4-C5 -157°; C4-C5-C6-F7 89°; C2-C4-C10-C11 132°  0.00
2          C1-C2-C4-C5 9°; C4-C5-C6-F7 -153°; C2-C4-C10-C11 138°   0.35

**CC(=O)/C(=C\C(F)(F)F)C1CC1**

conformer  shape                                                    energy above the lowest (kcal/mol)
1          C1-C2-C4-C5 -76°; C4-C5-C6-F7 -138°; C2-C4-C10-C11 -88°  0.00
2          C1-C2-C4-C5 -86°; C4-C5-C6-F7 119°; C2-C4-C10-C11 153°   0.60

**CC(=O)/C(=C/S)C1CC1**

conformer  shape                                                    energy above the lowest (kcal/mol)
1          C1-C2-C4-C5 -9°; C4-C5-S6-H14 0°; C2-C4-C7-C8 -124°      0.00
2          C1-C2-C4-C5 -167°; C4-C5-S6-H14 -177°; C2-C4-C7-C8 131°  0.10
3          C1-C2-C4-C5 -164°; C4-C5-S6-H14 -1°; C2-C4-C7-C8 127°    0.25
4          C1-C2-C4-C5 -8°; C4-C5-S6-H14 177°; C2-C4-C7-C8 -59°     0.35
5          C1-C2-C4-C5 0°; C4-C5-S6-H14 0°; C2-C4-C7-C8 143°        3.23

**CC(=O)/C(=C\S)C1CC1**

conformer  shape                                                  energy above the lowest (kcal/mol)
1          C1-C2-C4-C5 177°; C4-C5-S6-H14 0°; C2-C4-C7-C8 -148°   0.00
2          C1-C2-C4-C5 -6°; C4-C5-S6-H14 -179°; C2-C4-C7-C8 -83°  3.60